**Electron affinities of radicals, calculated (gas phase, 298.15 K, ±0.5 kcal/mol)**

{"radical": "[NH]CC1CCN(Cc2ccccc2)CC1", "anion": "[NH-]CC1CCN(Cc2ccccc2)CC1", "electron_affinity_kcal_per_mol": 19.5}
{"radical": "[NH]CC1CCN(Cl)CC1", "anion": "[NH-]CC1CCN(Cl)CC1", "electron_affinity_kcal_per_mol": 23.2}
{"radical": "[NH]CC1CCN(C=O)CC1", "anion": "[NH-]CC1CCN(C=O)CC1", "electron_affinity_kcal_per_mol": 24.9}
{"radical": "[NH]CC1CCN(CO)CC1", "anion": "[NH-]CC1CCN(CO)CC1", "electron_affinity_kcal_per_mol": 27.9}
{"radical": "NCC1CCN(C[O])CC1", "anion": "NCC1CCN(C[O-])CC1", "electron_affinity_kcal_per_mol": 49.1}